**Proton affinities, calculated (gas phase, 298.15 K, ±2 kJ/mol)**

O=S(=O)(O)OCC1CO1

ion formed: atom; proton affinity (kJ/mol)
O=S(=O)(O)OCC1C[OH+]1: O; 806
O=S(=O)(O)[OH+]CC1CO1: O; 709

O=S(=O)(O)OCCCl

O=S(O)(=[OH+])OCCCl: O; 764
O=S(=O)([OH2+])OCCCl: O; 707
O=S(=O)(O)[OH+]CCCl: O; 706

O=S(=O)(O)OCCO

O=S(=O)(O)OCC[OH2+]: O; 796
O=S(O)(=[OH+])OCCO: O; 795
O=S(=O)(O)[OH+]CCO: O; 723

O=S(=O)(O)OCO

O=S(O)(=[OH+])OCO: O; 751
O=S(=O)(O)OC[OH2+]: O; 735
O=S(=O)([OH2+])OCO: O; 694
O=S(=O)(O)[OH+]CO: O; 686

O=S(=O)(O)OCOC(F)(F)F

O=S(O)(=[OH+])OCOC(F)(F)F: O; 728
O=S(=O)(O)[OH+]COC(F)(F)F: O; 669
O=S(=O)([OH2+])OCOC(F)(F)F: O; 668

O=S(=O)(O)OCc1ccc(Cl)cc1

O=S(O)(=[OH+])OCc1ccc(Cl)cc1: O; 772
O=S(=O)(O)[OH+]Cc1ccc(Cl)cc1: O; 716
O=S(=O)([OH2+])OCc1ccc(Cl)cc1: O; 715

O=S(=O)(O)OCc1ccccc1

O=S(O)(=[OH+])OCc1ccccc1: O; 782
O=S(=O)(O)[OH+]Cc1ccccc1: O; 726
O=S(=O)([OH2+])OCc1ccccc1: O; 725

O=S(=O)(O)OCc1ccco1

O=S(O)(=[OH+])OCc1ccco1: O; 784
O=S(=O)([OH2+])OCc1ccco1: O; 728
O=S(=O)(O)[OH+]Cc1ccco1: O; 725